Tautomers, computed (gas phase, 298.15 K, machine-learned potential, ±0.5 kcal/mol):

tautomer A: tautomer B, ΔH (A to B) (kcal/mol), ΔG (A to B) (kcal/mol), B at equilibrium (%)
- O=CC1CC(=O)N(O)C1: OC=C1C=C(O)N(O)C1, 25.8, 25.9, <1
- O=CC1CC(=O)N(O)C1: O=C1CC(=CO)CN1O, 7.6, 7.5, <1
- O=CC1CC(=O)N(O)C1: O=CC1C=C(O)N(O)C1, 20.8, 20.8, <1
- O=CC1CC(=O)N(S)C1: OC=C1C=C(O)N(S)C1, 25.5, 25.5, <1
- O=CC1CC(=O)N(S)C1: O=CC1C=C(O)N(S)C1, 21.3, 21.6, <1
- O=CC1CC(=O)N(S)C1: O=C1CC(=CO)CN1S, 8.7, 8.2, <1
- O=CC1CC(=O)N([N+](=O)[O-])C1: O=CC1C=C(O)N([N+](=O)[O-])C1, 13.2, 13.7, <1
- O=CC1CC(=O)N([N+](=O)[O-])C1: O=[N+]([O-])N1CC(=CO)C=C1O, 16.3, 16.5, <1
- O=CC1CC(=O)N([N+](=O)[O-])C1: O=C1CC(=CO)CN1[N+](=O)[O-], 7.3, 6.7, <1
- O=CC1CC(=O)N(c2ccccc2)C1: O=C1CC(=CO)CN1c1ccccc1, 7.6, 7.5, <1
- O=CC1CC(=O)N(c2ccccc2)C1: OC=C1C=C(O)N(c2ccccc2)C1, 31.0, 30.1, <1
- O=CC1CC(=O)N(c2ccccc2)C1: O=CC1C=C(O)N(c2ccccc2)C1, 26.7, 26.3, <1
- O=CN1CC(C(F)(F)F)CC1=O: O=CN1CC(C(F)(F)F)C=C1O, 21.5, 21.3, <1
- O=CN1CC(CO)CC1=O: O=CN1CC(CO)C=C1O, 18.0, 18.8, <1
- O=CN1CC(S)CC1=O: O=CN1CC(S)C=C1O, 19.0, 19.2, <1
- O=CN1CC([N+](=O)[O-])CC1=O: O=CN1CC([N+](=O)[O-])C=C1O, 16.2, 16.6, <1
- O=CN1CC([N+](=O)[O-])CC1=O: O=CN1CC(=[N+]([O-])O)C=C1O, 22.3, 22.5, <1
- O=CN1CC([N+](=O)[O-])CC1=O: O=CN1CC(=[N+]([O-])O)CC1=O, 10.1, 9.7, <1